# Bond lengths and angles (computed, gas phase, atoms numbered as in the SMILES, hydrogens last)

## FC(F)(F)O[C@@H]1CC[C@H](/C=N\c2nnco2)C1

bond     length (Å)
F1-C2    1.321
C2-F3    1.342
C2-F4    1.339
C2-O5    1.334
O5-C6    1.455
C6-C7    1.515
C7-C8    1.528
C8-C9    1.555
C9-C10   1.493
C10=N11  1.280
N11-C12  1.375
C12:N13  1.297
N13:N14  1.400
N14:C15  1.286
C15:O16  1.350
C9-C17   1.548
C17-C6   1.523
O16:C12  1.357

angle      value (degrees)
F1-C2-F3   108.2
F1-C2-F4   108.2
F1-C2-O5   108.5
F3-C2-F4   106.2
F3-C2-O5   112.9
F4-C2-O5   112.6
C2-O5-C6   115.7
O5-C6-C7   106.1
O5-C6-C17  109.5
C7-C6-C17  103.7
C6-C7-C8   103.1
C7-C8-C9   104.4
C8-C9-C10  109.9
C8-C9-C17  105.5

## FC(F)(F)O[C@@H]1CC[C@@H](CN2CN[C@H]3NCN[C@@H]32)C1

bond     length (Å)
F1-C2    1.342
C2-F3    1.341
C2-F4    1.322
C2-O5    1.332
O5-C6    1.456
C6-C7    1.540
C7-C8    1.539
C8-C9    1.530
C9-C10   1.515
C10-N11  1.455
N11-C12  1.491
C12-N13  1.492
N13-C14  1.443
C14-N15  1.455
N15-C16  1.501
C16-N17  1.506
N17-C18  1.450
C9-C19   1.527
C19-C6   1.520
C18-N11  1.438
C18-C14  1.497

angle      value (degrees)
F1-C2-F3   106.1
F1-C2-F4   108.2
F1-C2-O5   113.0
F3-C2-F4   108.0
F3-C2-O5   112.7
F4-C2-O5   108.7
C2-O5-C6   115.3
O5-C6-C7   110.4
O5-C6-C19  106.4
C7-C6-C19  105.7
C6-C7-C8   105.8
C7-C8-C9   104.7
C8-C9-C10  113.5
C8-C9-C19  102.0

## FC(F)(F)O[C@@H]1CC[C@H](CN2CN[C@@H]3NCN[C@@H]32)C1

bond     length (Å)
F1-C2    1.342
C2-F3    1.341
C2-F4    1.323
C2-O5    1.332
O5-C6    1.445
C6-C7    1.533
C7-C8    1.545
C8-C9    1.541
C9-C10   1.516
C10-N11  1.452
N11-C12  1.462
C12-N13  1.446
N13-C14  1.465
C14-N15  1.454
N15-C16  1.470
C16-N17  1.463
N17-C18  1.459
C9-C19   1.523
C19-C6   1.514
C18-N11  1.450
C18-C14  1.571

angle      value (degrees)
F1-C2-F3   106.1
F1-C2-F4   108.1
F1-C2-O5   113.0
F3-C2-F4   107.9
F3-C2-O5   112.9
F4-C2-O5   108.7
C2-O5-C6   115.8
O5-C6-C7   113.0
O5-C6-C19  109.1
C7-C6-C19  105.0
C6-C7-C8   105.0
C7-C8-C9   105.8
C8-C9-C10  112.6
C8-C9-C19  103.8

## FC(F)(F)O[C@@H]1CC[C@H](Cc2cccc3snnc23)CN1

bond     length (Å)
F1-C2    1.320
C2-F3    1.346
C2-F4    1.340
C2-O5    1.332
O5-C6    1.440
C6-C7    1.511
C7-C8    1.527
C8-C9    1.531
C9-C10   1.537
C10-C11  1.502
C11:C12  1.384
C12:C13  1.406
C13:C14  1.381
C14:C15  1.399
C15:S16  1.707
S16:N17  1.715
N17:N18  1.269
N18:C19  1.383
C9-C20   1.525
C20-N21  1.462
N21-C6   1.444
C19:C11  1.408
C19:C15  1.404

angle      value (degrees)
F1-C2-F3   108.2
F1-C2-F4   108.1
F1-C2-O5   108.8
F3-C2-F4   106.0
F3-C2-O5   112.7
F4-C2-O5   112.9
C2-O5-C6   115.8
O5-C6-C7   107.5
O5-C6-N21  108.1
C7-C6-N21  110.2
C6-C7-C8   110.5
C7-C8-C9   111.8
C8-C9-C10  113.5
C8-C9-C20  108.3

## FC(F)(F)O[C@@H]1CC[C@@H](Cl)C1

bond     length (Å)
F1-C2    1.321
C2-F3    1.341
C2-F4    1.339
C2-O5    1.336
O5-C6    1.448
C6-C7    1.540
C7-C8    1.532
C8-C9    1.521
C9-Cl10  1.801
C9-C11   1.518
C11-C6   1.530

angle       value (degrees)
F1-C2-F3    108.3
F1-C2-F4    108.1
F1-C2-O5    108.6
F3-C2-F4    106.3
F3-C2-O5    112.8
F4-C2-O5    112.6
C2-O5-C6    115.1
O5-C6-C7    112.1
O5-C6-C11   107.0
C7-C6-C11   106.3
C6-C7-C8    105.5
C7-C8-C9    103.8
C8-C9-Cl10  109.8
C8-C9-C11   103.2

## FC(F)(F)O[C@@H]1CC[C@H](Cl)C1

bond     length (Å)
F1-C2    1.342
C2-F3    1.320
C2-F4    1.341
C2-O5    1.334
O5-C6    1.445
C6-C7    1.531
C7-C8    1.527
C8-C9    1.522
C9-Cl10  1.798
C9-C11   1.524
C11-C6   1.541

angle       value (degrees)
F1-C2-F3    108.3
F1-C2-F4    106.1
F1-C2-O5    112.9
F3-C2-F4    108.1
F3-C2-O5    108.6
F4-C2-O5    112.6
C2-O5-C6    115.3
O5-C6-C7    107.8
O5-C6-C11   112.3
C7-C6-C11   106.3
C6-C7-C8    104.6
C7-C8-C9    103.2
C8-C9-Cl10  109.8
C8-C9-C11   103.5